Calculated reaction energies (gas phase, 298.15 K, from a machine-learned potential, ±2 kJ/mol)

| reaction | type | ΔH (kJ/mol) |
| --- | --- | --- |
| CCCC(Br)CC + chlorine (ClCl) → CCC(Cl)C(Br)CC + hydrogen chloride (Cl) | chlorination of a saturated carbon | -123 |
| CCCC(Br)CC + hydrogen chloride (Cl) → CCCC(Cl)CC + hydrogen bromide (Br) | exchange of bromine for chlorine | 8 |
| CCCC(Br)CC + chlorine (ClCl) → CCCC(Br)CCCl + hydrogen chloride (Cl) | chlorination of a saturated carbon | -121 |
| CCCC(Br)CC + ammonia (N) → CCCC(N)CC + hydrogen bromide (Br) | exchange of bromine for amino | 28 |
| OCCN1C=CNC=C1 + water (O) → OCCN1C=CNC(O)C1 | addition of water to the C=C bond | -60 |
| OCCN1C=CNC=C1 + hydrogen ([H][H]) → OCCN1C=CNCC1 | hydrogenation of the C=C bond | -108 |
| OCCN1C=CNC=C1 + chlorine (ClCl) → OC(Cl)CN1C=CNC=C1 + hydrogen chloride (Cl) | chlorination of a saturated carbon | -141 |
| OCCN1C=CNC=C1 + bromine (BrBr) → OCCN1C=CNC(Br)C1Br | addition of bromine to the C=C bond | -155 |
| CC(=O)C1CCN(F)C1 + hydrogen cyanide (C#N) → CC(O)(C#N)C1CCN(F)C1 | addition of hydrogen cyanide to the carbonyl group | -48 |
| CC(=O)C1CCN(F)C1 + methanol (CO) → COC(C)(O)C1CCN(F)C1 | addition of methanol to the carbonyl group | -38 |
| CC(=O)C1CCN(F)C1 + hydrogen ([H][H]) → CC(O)C1CCN(F)C1 | hydrogenation of the C=O bond | -59 |
| CC(=O)C1CCN(F)C1 + hydroxylamine (NO) → CC(=NO)C1CCN(F)C1 + water (O) | oxime formation | -44 |